**Proton affinities of CC(C)(C)C1NC1Cl (computed, gas phase, 298.15 K, from a machine-learned potential, ±0.02 eV)**

{"ion_formed": "CC(C)(C)C1[NH2+]C1Cl", "atom": "N", "proton_affinity_ev": 9.336}